## Electron affinities of radicals (computed, gas phase, 298.15 K, machine-learned potential, ±0.03 eV)

| radical | anion | electron affinity (eV) |
| --- | --- | --- |
| CC1CC(Cc2cscc2NC(=O)[C]2CCC(CCO)CC2)S1 | CC1CC(Cc2cscc2NC(=O)[C-]2CCC(CCO)CC2)S1 | 1.591 |
| CC1CC(Cc2cscc2NC(=O)C2CCC(CC[O])CC2)S1 | CC1CC(Cc2cscc2NC(=O)C2CCC(CC[O-])CC2)S1 | 2.086 |
| [CH2]C(=O)c1cccc(-c2ccccc2)n1 | [CH2-]C(=O)c1cccc(-c2ccccc2)n1 | 2.113 |
| [CH2]C(=O)NC1C(=O)NC(=O)C1C(F)(F)F | [CH2-]C(=O)NC1C(=O)NC(=O)C1C(F)(F)F | 2.272 |
| CC(=O)N[C]1C(=O)NC(=O)C1C(F)(F)F | CC(=O)N[C-]1C(=O)NC(=O)C1C(F)(F)F | 2.647 |
| CC1CC(Cc2cscc2[N]C(=O)C2CCC(CCO)CC2)S1 | CC1CC(Cc2cscc2[N-]C(=O)C2CCC(CCO)CC2)S1 | 3.017 |
| CC(=O)NC1[C](C(F)(F)F)C(=O)NC1=O | CC(=O)NC1C(=O)NC(=O)[C-]1C(F)(F)F | 3.273 |
| CC(=O)[N]C1C(=O)NC(=O)C1C(F)(F)F | CC(=O)[N-]C1C(=O)NC(=O)C1C(F)(F)F | 3.669 |
| CC(=O)NC1C(=O)[N]C(=O)C1C(F)(F)F | CC(=O)NC1C(=O)[N-]C(=O)C1C(F)(F)F | 4.764 |